Conformers, calculated (gas phase, atoms numbered as in the SMILES, hydrogens last, ±0.4 kJ/mol)

C[C@H]1CCCCC[C@H](B(O)O[Si](C)(C)C)C1:

| conformer | shape | relative energy (kJ/mol) |
| --- | --- | --- |
| 1 | C7-C8-B9-O10 118°; C8-B9-O10-H32 0°; C8-B9-O11-Si12 -179°; B9-O11-Si12-C13 -180° | 0.0 |
| 2 | C7-C8-B9-O10 164°; C8-B9-O10-H32 -2°; C8-B9-O11-Si12 -176°; B9-O11-Si12-C13 -178° | 0.6 |
| 3 | C7-C8-B9-O10 -121°; C8-B9-O10-H32 179°; C8-B9-O11-Si12 -174°; B9-O11-Si12-C13 -119° | 6.3 |
| 4 | C7-C8-B9-O10 -88°; C8-B9-O10-H32 -3°; C8-B9-O11-Si12 12°; B9-O11-Si12-C13 -60° | 8.4 |
| 5 | C7-C8-B9-O10 -99°; C8-B9-O10-H32 -3°; C8-B9-O11-Si12 3°; B9-O11-Si12-C13 19° | 9.0 |

C[C@H]1CCCCC[C@H](C(C)(C)C)C1:

| conformer | shape | relative energy (kJ/mol) |
| --- | --- | --- |
| 1 | C7-C8-C9-C10 64° | 0.0 |
| 2 | C7-C8-C9-C10 176° | 4.9 |
| 3 | C7-C8-C9-C10 69° | 9.4 |
| 4 | C7-C8-C9-C10 63° | 14.9 |
| 5 | C7-C8-C9-C10 164° | 15.1 |

C[C@H]1CCCCC[C@]1(NO)[N+](=O)[O-]:

| conformer | shape | relative energy (kJ/mol) |
| --- | --- | --- |
| 1 | C7-C8-N9-O10 -53°; C8-N9-O10-H29 123°; C7-C8-N11-O12 -41° | 0.0 |
| 2 | C7-C8-N9-O10 -176°; C8-N9-O10-H29 65°; C7-C8-N11-O12 -60°; hydrogen bond O10-H···O13 2.02 Å | 6.4 |
| 3 | C7-C8-N9-O10 -57°; C8-N9-O10-H29 123°; C7-C8-N11-O12 -33° | 6.5 |
| 4 | C7-C8-N9-O10 -157°; C8-N9-O10-H29 -119°; C7-C8-N11-O12 69° | 8.8 |
| 5 | C7-C8-N9-O10 60°; C8-N9-O10-H29 122°; C7-C8-N11-O12 -102° | 17.0 |

C[C@H]1CCCCC[C@@]1(NO)[N+](=O)[O-]:

| conformer | shape | relative energy (kJ/mol) |
| --- | --- | --- |
| 1 | C7-C8-N9-O10 60°; C8-N9-O10-H29 67°; C7-C8-N11-O12 -129°; hydrogen bond O10-H···O12 2.02 Å | 0.0 |
| 2 | C7-C8-N9-O10 59°; C8-N9-O10-H29 -122°; C7-C8-N11-O12 -141° | 4.3 |
| 3 | C7-C8-N9-O10 57°; C8-N9-O10-H29 -124°; C7-C8-N11-O12 22° | 12.4 |
| 4 | C7-C8-N9-O10 -175°; C8-N9-O10-H29 -57°; C7-C8-N11-O12 29°; hydrogen bond O10-H···O13 1.96 Å | 13.1 |
| 5 | C7-C8-N9-O10 170°; C8-N9-O10-H29 121°; C7-C8-N11-O12 131° | 18.1 |